Computed enthalpies of homolysis of NCc1cc(C=O)on1 (isolated molecules, 298.15 K, from a machine-learned potential, ±0.02 eV):

bond: radicals formed; enthalpy of homolysis (eV)
C-H: NCc1[c]c(C=O)on1 + hydrogen atom, [H]; 5.310
C-C: [CH2]N + O=Cc1c[c]no1; 4.445
C-C: NCc1c[c]on1 + formyl radical, [CH]=O; 4.421
N-H: [NH]Cc1cc(C=O)on1 + hydrogen atom, [H]; 4.368
C-H: NCc1cc([C]=O)on1 + hydrogen atom, [H]; 3.998
C-H: N[CH]c1cc(C=O)on1 + hydrogen atom, [H]; 3.472
C-N: amino radical, [NH2] + [CH2]c1cc(C=O)on1; 3.329